**Hydrolysis of the C(=O)-O bond with O by substituent (calculated, isolated molecules, 298.15 K, ±0.6 kcal/mol)**

substituent: molecule; product; reaction enthalpy (kcal/mol)
H: C=CC(OC(C)=O)SC; C=CC(O)SC + CC(=O)O; 0.7
dimethylphosphino: C=CC(OC(=O)CP(C)C)SC; C=CC(O)SC + CP(C)CC(=O)O; 1.1
isopropyl: C=CC(OC(=O)CC(C)C)SC; C=CC(O)SC + CC(C)CC(=O)O; 1.9
cyano: C=CC(OC(=O)CC#N)SC; C=CC(O)SC + N#CCC(=O)O; 2.8
methylthio: C=CC(OC(=O)CSC)SC; C=CC(O)SC + CSCC(=O)O; 3.0
4-methoxyphenyl: C=CC(OC(=O)Cc1ccc(OC)cc1)SC; C=CC(O)SC + COc1ccc(CC(=O)O)cc1; 3.4